## Electron affinities of radicals, calculated (gas phase, 298.15 K, ±0.5 kcal/mol)

radical: anion; electron affinity (kcal/mol)
- O=[N+]([O-])c1ccc(C2C[N]2)cc1: O=[N+]([O-])c1ccc(C2C[N-]2)cc1; 42.3
- [O]CCC=CCl: [O-]CCC=CCl; 50.0
- CC(=O)[N]N1CCC(C(C)(C)C)CC1: CC(=O)[N-]N1CCC(C(C)(C)C)CC1; 43.2